Conformers, computed (gas phase, atoms numbered as in the SMILES, hydrogens last, from a machine-learned potential, ±0.4 kJ/mol):

CO[C@@H]1CCCC[C@H]1C[C@H](Cc1ccnnc1)NC(C)=O

conformer: shape, ΔE (kJ/mol)
- 1: C1-O2-C3-C4 -77°; C7-C8-C9-C10 -125°; C8-C9-C10-C11 65°; C9-C10-C11-C12 80°; C10-C11-C12-C13 70°; O2 on C3 equatorial; C9 on C8 equatorial; hydrogen bond N18-H···O2 1.93 Å, 0.00
- 2: C1-O2-C3-C4 -70°; C7-C8-C9-C10 -153°; C8-C9-C10-C11 -175°; C9-C10-C11-C12 -175°; C10-C11-C12-C13 103°; O2 on C3 equatorial; C9 on C8 equatorial, 9.02
- 3: C1-O2-C3-C4 -70°; C7-C8-C9-C10 -73°; C8-C9-C10-C11 -62°; C9-C10-C11-C12 -59°; C10-C11-C12-C13 -87°; O2 on C3 axial; C9 on C8 axial, 17.63
- 4: C1-O2-C3-C4 -81°; C7-C8-C9-C10 -72°; C8-C9-C10-C11 -63°; C9-C10-C11-C12 -64°; C10-C11-C12-C13 87°, 26.17
- 5: C1-O2-C3-C4 -162°; C7-C8-C9-C10 -178°; C8-C9-C10-C11 174°; C9-C10-C11-C12 63°; C10-C11-C12-C13 77°; O2 on C3 axial; C9 on C8 axial, 26.87

CO[C@@H]1CCCC[C@@H]1CC[C@@H]1CCC[C@@H]([N+](=O)[O-])N1

- 1: C1-O2-C3-C4 -71°; C7-C8-C9-C10 -176°; C8-C9-C10-C11 -57°; C9-C10-C11-C12 -61°; C14-C15-N16-O17 125°, 0.00
- 2: C1-O2-C3-C4 -70°; C7-C8-C9-C10 178°; C8-C9-C10-C11 -62°; C9-C10-C11-C12 -151°; C14-C15-N16-O17 -93°; O2 on C3 axial; C9 on C8 equatorial; C10 on C11 axial; N16 on C15 equatorial, 7.53
- 3: C1-O2-C3-C4 -68°; C7-C8-C9-C10 60°; C8-C9-C10-C11 -98°; C9-C10-C11-C12 -67°; C14-C15-N16-O17 124°, 10.64
- 4: C1-O2-C3-C4 -70°; C7-C8-C9-C10 148°; C8-C9-C10-C11 178°; C9-C10-C11-C12 -66°; C14-C15-N16-O17 -13°; O2 on C3 equatorial; C9 on C8 axial; C10 on C11 axial; N16 on C15 equatorial, 13.96
- 5: C1-O2-C3-C4 -68°; C7-C8-C9-C10 -25°; C8-C9-C10-C11 -73°; C9-C10-C11-C12 -64°; C14-C15-N16-O17 -51°, 14.97